Torsional profiles (computed, isolated molecules, the rest relaxed at each angle, atoms numbered as in the SMILES, hydrogens last, ±0.004 eV)

**CC(=O)/C=C/C#N**

C1-C2-C4-C5 angle (degrees): torsional energy (eV)
- -165: 0.009
- -150: 0.036
- -135: 0.082
- -120: 0.141
- -105: 0.198
- -90: 0.226
- -75: 0.206
- -60: 0.157
- -45: 0.106
- -30: 0.062
- -15: 0.030
- 0: 0.018
- 15: 0.030
- 30: 0.062
- 45: 0.106
- 60: 0.157
- 75: 0.206
- 90: 0.226
- 105: 0.198
- 120: 0.141
- 135: 0.082
- 150: 0.036
- 165: 0.009
- 180: 0.000

**C=C[C@H]1C=C[C@@H](Br)C=C1**

C1-C2-C3-C4 angle (degrees): torsional energy (eV)
- -165: 0.135
- -150: 0.103
- -135: 0.065
- -120: 0.042
- -105: 0.040
- -90: 0.056
- -75: 0.073
- -60: 0.080
- -45: 0.068
- -30: 0.049
- -15: 0.038
- 0: 0.049
- 15: 0.081
- 30: 0.119
- 45: 0.140
- 60: 0.126
- 75: 0.086
- 90: 0.041
- 105: 0.009
- 120: 0.000
- 135: 0.015
- 150: 0.053
- 165: 0.100
- 180: 0.135